**Conformers of CC#C/N=C\C=C\c1ccc([N+](=O)[O-])cc1, computed (gas phase, atoms numbered as in the SMILES, hydrogens last, ±0.1 kcal/mol)**

conformer	shape	ΔE (kcal/mol)
1	N4-C5-C6-C7 180°; C6-C7-C8-C9 2°; C10-C11-N12-O13 0°	0.00
2	N4-C5-C6-C7 180°; C6-C7-C8-C9 176°; C10-C11-N12-O13 0°	0.01
3	N4-C5-C6-C7 8°; C6-C7-C8-C9 14°; C10-C11-N12-O13 179°	3.21
4	N4-C5-C6-C7 1°; C6-C7-C8-C9 -172°; C10-C11-N12-O13 0°	3.21